Proton affinities, computed (isolated molecules, 298.15 K, ±0.5 kcal/mol)

**CC(=O)CC(O)CC#N**

{"ion_formed": "CC(=[OH+])CC(O)CC#N", "atom": "O", "proton_affinity_kcal_per_mol": 201.7}
{"ion_formed": "CC(=O)CC(O)CC#[NH+]", "atom": "N", "proton_affinity_kcal_per_mol": 193.1}

**C1COCC2CCC2C1**

{"ion_formed": "C1C[OH+]CC2CCC2C1", "atom": "O", "proton_affinity_kcal_per_mol": 200.7}

**c1nc2cnncc2o1**

{"ion_formed": "c1nc2c[nH+]ncc2o1", "atom": "N", "proton_affinity_kcal_per_mol": 218.5}
{"ion_formed": "c1nc2cn[nH+]cc2o1", "atom": "N", "proton_affinity_kcal_per_mol": 217.2}
{"ion_formed": "c1[nH+]c2cnncc2o1", "atom": "N", "proton_affinity_kcal_per_mol": 196.4}

**C=Cc1csc(CC)n1**

{"ion_formed": "C=Cc1csc(CC)[nH+]1", "atom": "N", "proton_affinity_kcal_per_mol": 223.1}

**CCC(C)(C)C(=O)OC**

{"ion_formed": "CCC(C)(C)C(=[OH+])OC", "atom": "O", "proton_affinity_kcal_per_mol": 202.4}